## Conformers, computed (isolated molecules, atoms numbered as in the SMILES, hydrogens last, machine-learned potential, ±0.004 eV)

### C[C@](N)(C#N)CC=O

| conformer | shape | ΔE (eV) |
| --- | --- | --- |
| 1 | C1-C2-N3-H12 -55°; C1-C2-C6-C7 -179°; C2-C6-C7-O8 5°; hydrogen bond N3-H···O8 2.22 Å | 0.000 |
| 2 | C1-C2-N3-H12 -63°; C1-C2-C6-C7 -66°; C2-C6-C7-O8 -4°; hydrogen bond N3-H···O8 2.26 Å | 0.075 |
| 3 | C1-C2-N3-H12 -177°; C1-C2-C6-C7 62°; C2-C6-C7-O8 -121° | 0.091 |
| 4 | C1-C2-N3-H12 -57°; C1-C2-C6-C7 -176°; C2-C6-C7-O8 138° | 0.130 |
| 5 | C1-C2-N3-H12 -58°; C1-C2-C6-C7 59°; C2-C6-C7-O8 -121° | 0.165 |

### O=CC(C=O)/C=C/Cl

| conformer | shape | ΔE (eV) |
| --- | --- | --- |
| 1 | O1-C2-C3-C4 7°; C2-C3-C4-O5 -124°; C2-C3-C6-C7 -102° | 0.000 |
| 2 | O1-C2-C3-C4 125°; C2-C3-C4-O5 4°; C2-C3-C6-C7 -89° | 0.011 |
| 3 | O1-C2-C3-C4 -118°; C2-C3-C4-O5 -5°; C2-C3-C6-C7 -124° | 0.011 |
| 4 | O1-C2-C3-C4 -132°; C2-C3-C4-O5 10°; C2-C3-C6-C7 -107° | 0.054 |
| 5 | O1-C2-C3-C4 125°; C2-C3-C4-O5 -7°; C2-C3-C6-C7 27° | 0.065 |

### O=CC(C=O)/C=C\Cl

| conformer | shape | ΔE (eV) |
| --- | --- | --- |
| 1 | O1-C2-C3-C4 -60°; C2-C3-C4-O5 -130°; C2-C3-C6-C7 -64° | 0.000 |
| 2 | O1-C2-C3-C4 1°; C2-C3-C4-O5 -122°; C2-C3-C6-C7 -82° | 0.015 |
| 3 | O1-C2-C3-C4 -149°; C2-C3-C4-O5 -48°; C2-C3-C6-C7 -67° | 0.073 |
| 4 | O1-C2-C3-C4 -126°; C2-C3-C4-O5 22°; C2-C3-C6-C7 78° | 0.098 |

### Cc1c(C(=O)Oc2ccccc2)nnc2c1[C@H]1CC[C@@H]21

| conformer | shape | ΔE (eV) |
| --- | --- | --- |
| 1 | C2-C3-C4-O5 -27°; C3-C4-O6-C7 176°; C4-O6-C7-C8 -120° | 0.000 |
| 2 | C2-C3-C4-O5 -21°; C3-C4-O6-C7 178°; C4-O6-C7-C8 127° | 0.000 |
| 3 | C2-C3-C4-O5 -124°; C3-C4-O6-C7 179°; C4-O6-C7-C8 -61° | 0.071 |
| 4 | C2-C3-C4-O5 122°; C3-C4-O6-C7 -180°; C4-O6-C7-C8 63° | 0.074 |